**Computed acidities (gas phase, 298.15 K, machine-learned potential, ±0.5 kcal/mol)**

CNC(=O)CP(=O)(OC)OC:

ion formed               atom  deprotonation enthalpy (kcal/mol)
CNC(=O)[CH-]P(=O)(OC)OC  C     350.6
C[N-]C(=O)CP(=O)(OC)OC   N     352.9

CS(=O)(=O)c1cccnc1CO:

ion formed                 atom  deprotonation enthalpy (kcal/mol)
[CH2-]S(=O)(=O)c1cccnc1CO  C     352.8
CS(=O)(=O)c1cccnc1C[O-]    O     357.2